## Electron affinities of radicals (computed, isolated molecules, 298.15 K, ±3 kJ/mol)

radical	anion	electron affinity (kJ/mol)
O=C(NCNC1CNCNC1)[C]1NCCCCCN1	O=C(NCNC1CNCNC1)[C-]1NCCCCCN1	121
O=C(NCNC1C[N]CNC1)C1NCCCCCN1	O=C(NCNC1C[N-]CNC1)C1NCCCCCN1	128
O=C(NCNC1CNCNC1)C1[N]CCCCCN1	O=C(NCNC1CNCNC1)C1[N-]CCCCCN1	143
O=C(NC[N]C1CNCNC1)C1NCCCCCN1	O=C(NC[N-]C1CNCNC1)C1NCCCCCN1	174
CN(C)C1=C[N]C(CO)=N1	CN(C)c1c[n-]c(CO)n1	203
[CH2]C(=O)CC(=O)N(C)Cc1ccc(C)cc1	[CH2-]C(=O)CC(=O)N(C)Cc1ccc(C)cc1	222
CN(C)c1c[nH]c(C[O])n1	CN(C)c1c[nH]c(C[O-])n1	241
CC(=O)[CH]C(=O)N(C)Cc1ccc(C)cc1	CC(=O)[CH-]C(=O)N(C)Cc1ccc(C)cc1	257
O=C([N]CNC1CNCNC1)C1NCCCCCN1	O=C([N-]CNC1CNCNC1)C1NCCCCCN1	310